Computed conformers (gas phase, atoms numbered as in the SMILES, hydrogens last, from a machine-learned potential, ±0.1 kcal/mol):

CC(C)[C@H]1C[C@H](S(C)(=O)=O)CCC1=O:

conformer: shape, energy above the lowest (kcal/mol)
- 1: C1-C2-C4-C5 54°; C5-C6-S7-C8 -61°, 0.00
- 2: C1-C2-C4-C5 74°; C5-C6-S7-C8 163°, 0.11
- 3: C1-C2-C4-C5 -53°; C5-C6-S7-C8 63°, 0.19
- 4: C1-C2-C4-C5 -61°; C5-C6-S7-C8 165°, 0.95
- 5: C1-C2-C4-C5 170°; C5-C6-S7-C8 65°, 1.07

CC(C)[C@H]1CCC(=O)[C@@H](C#N)C1:

- 1: C1-C2-C4-C5 167°, 0.00
- 2: C1-C2-C4-C5 -58°, 0.02
- 3: C1-C2-C4-C5 -179°, 2.88
- 4: C1-C2-C4-C5 -57°, 2.90
- 5: C1-C2-C4-C5 179°, 3.30

CC(C)[C@H]1CCC(=O)[C@@H](C(=O)O)C1:

- 1: C1-C2-C4-C5 56°; C7-C9-C10-O11 -178°; C9-C10-O12-H27 -1°; hydrogen bond O12-H···O8 1.71 Å, 0.00
- 2: C1-C2-C4-C5 166°; C7-C9-C10-O11 -178°; C9-C10-O12-H27 -1°; hydrogen bond O12-H···O8 1.70 Å, 0.05
- 3: C1-C2-C4-C5 167°; C7-C9-C10-O11 99°; C9-C10-O12-H27 176°, 0.80
- 4: C1-C2-C4-C5 67°; C7-C9-C10-O11 97°; C9-C10-O12-H27 176°, 0.81
- 5: C1-C2-C4-C5 57°; C7-C9-C10-O11 -99°; C9-C10-O12-H27 -176°, 1.65

CC(C)[C@H]1CCC(=O)[C@H](C(C)(C)C)C1:

- 1: C1-C2-C4-C5 57°; C7-C9-C10-C11 -81°, 0.00
- 2: C1-C2-C4-C5 59°; C7-C9-C10-C11 -62°, 0.01
- 3: C1-C2-C4-C5 -66°; C7-C9-C10-C11 42°, 0.16
- 4: C1-C2-C4-C5 71°; C7-C9-C10-C11 41°, 0.20
- 5: C1-C2-C4-C5 162°; C7-C9-C10-C11 62°, 0.76

CC(C)[C@H]1CCC(=O)[C@@H](C(C)(C)C)C1:

- 1: C1-C2-C4-C5 166°; C7-C9-C10-C11 -175°, 0.00
- 2: C1-C2-C4-C5 179°; C7-C9-C10-C11 -57°, 0.02
- 3: C1-C2-C4-C5 178°; C7-C9-C10-C11 -68°, 2.12
- 4: C1-C2-C4-C5 57°; C7-C9-C10-C11 53°, 2.15
- 5: C1-C2-C4-C5 -75°; C7-C9-C10-C11 -69°, 2.17

CC(C)[C@H]1CCC(=O)[C@@H](C(C)C)C1:

- 1: C1-C2-C4-C5 167°; C7-C9-C10-C11 74°, 0.00
- 2: C1-C2-C4-C5 -59°; C7-C9-C10-C11 73°, 0.04
- 3: C1-C2-C4-C5 56°; C7-C9-C10-C11 167°, 0.12
- 4: C1-C2-C4-C5 167°; C7-C9-C10-C11 -63°, 0.81
- 5: C1-C2-C4-C5 -59°; C7-C9-C10-C11 70°, 2.85